Calculated conformers (gas phase, atoms numbered as in the SMILES, hydrogens last, ±0.004 eV)

c1coc(COCc2cccs2)c1:

conformer,shape,ΔE (eV)
1,O3-C4-C5-O6 67°; C4-C5-O6-C7 61°; C5-O6-C7-C8 62°; O6-C7-C8-C9 -126°,0.000
2,O3-C4-C5-O6 67°; C4-C5-O6-C7 63°; C5-O6-C7-C8 65°; O6-C7-C8-C9 57°,0.028
3,O3-C4-C5-O6 63°; C4-C5-O6-C7 61°; C5-O6-C7-C8 175°; O6-C7-C8-C9 110°,0.077
4,O3-C4-C5-O6 -175°; C4-C5-O6-C7 -176°; C5-O6-C7-C8 66°; O6-C7-C8-C9 -128°,0.082

COC(=O)[C@@H](N)N(C)[C@@]1(/N=N/c2ncncn2)CC[C@@H]1[Si](C)(C)C:

conformer,shape,ΔE (eV)
1,C1-O2-C3-O4 -2°; O2-C3-C5-N6 143°; C3-C5-N6-H29 46°; C3-C5-N7-C8 -77°; C5-N7-C9-N10 62°,0.000
2,C1-O2-C3-O4 -2°; O2-C3-C5-N6 140°; C3-C5-N6-H29 172°; C3-C5-N7-C8 -82°; C5-N7-C9-N10 60°,0.003
3,C1-O2-C3-O4 0°; O2-C3-C5-N6 -49°; C3-C5-N6-H29 -179°; C3-C5-N7-C8 -90°; C5-N7-C9-N10 60°,0.065
4,C1-O2-C3-O4 -3°; O2-C3-C5-N6 156°; C3-C5-N6-H29 55°; C3-C5-N7-C8 179°; C5-N7-C9-N10 -57°,0.185
5,C1-O2-C3-O4 2°; O2-C3-C5-N6 -45°; C3-C5-N6-H29 34°; C3-C5-N7-C8 -94°; C5-N7-C9-N10 61°,0.210

COC(=O)[C@@H](N)N(C)[C@]1(/N=N/c2ncncn2)CC[C@H]1[Si](C)(C)C:

conformer,shape,ΔE (eV)
1,C1-O2-C3-O4 -2°; O2-C3-C5-N6 143°; C3-C5-N6-H29 50°; C3-C5-N7-C8 -83°; C5-N7-C9-N10 65°,0.000
2,C1-O2-C3-O4 -2°; O2-C3-C5-N6 135°; C3-C5-N6-H29 165°; C3-C5-N7-C8 -52°; C5-N7-C9-N10 -73°,0.145
3,C1-O2-C3-O4 -3°; O2-C3-C5-N6 151°; C3-C5-N6-H29 30°; C3-C5-N7-C8 -84°; C5-N7-C9-N10 71°,0.167
4,C1-O2-C3-O4 1°; O2-C3-C5-N6 55°; C3-C5-N6-H29 -171°; C3-C5-N7-C8 -79°; C5-N7-C9-N10 60°,0.168

C[Si](C)(C)/C=C/c1nnno1:

conformer,shape,ΔE (eV)
1,C1-Si2-C5-C6 121°; C5-C6-C7-N8 -180°,0.000
2,C1-Si2-C5-C6 60°; C5-C6-C7-N8 180°,0.053